**Vibrations (calculated, gas phase, harmonic)**

**CO[C@@](O)(Cc1ccco1)C(F)F, C8H10F2O3**

Harmonic vibrations (cm^-1): 40, 68, 79, 102, 136, 180, 194, 227, 278, 297, 356, 366, 384, 415, 438, 562, 598, 611, 649, 708, 747, 773, 829, 847, 869, 882, 902, 952, 1015, 1036, 1075, 1106, 1125, 1132, 1147, 1175, 1189, 1191, 1233, 1248, 1276, 1304, 1364, 1371, 1389, 1427, 1450, 1471, 1481, 1512, 1527, 1549, 1643, 3044, 3084, 3121, 3142, 3143, 3154, 3258, 3269, 3294, 3800
Zero-point energy: 111.8 kcal/mol
Entropy at 298.15 K (vibrations below 60 cm^-1 counted as 60): 462.1 J/(mol K)
Rotational constants (GHz): 1.250, 0.617, 0.492

**CC(=O)NCc1nccn1[C@@H](O)C(C)(C)CCc1ccccc1, C18H25N3O2**

Harmonic vibrations (cm^-1): 2, 21, 34, 43, 49, 63, 79, 85, 93, 100, 137, 154, 192, 201, 231, 239, 251, 256, 263, 276, 295, 311, 328, 342, 353, 365, 406, 411, 436, 485, 512, 531, 532, 564, 618, 628, 631, 654, 658, 679, 710, 738, 753, 766, 769, 789, 835, 844, 858, 875, 919, 931, 942, 956, 968, 977, 987, 1005, 1006, 1008, 1019, 1030, 1038, 1048, 1062, 1069, 1077, 1097, 1112, 1134, 1162, 1171, 1174, 1182, 1191, 1198, 1218, 1235, 1254, 1269, 1278, 1291, 1308, 1314, 1336, 1347, 1354, 1368, 1378, 1392, 1402, 1407, 1410, 1433, 1452, 1478, 1481, 1486, 1487, 1495, 1498, 1501, 1505, 1513, 1520, 1528, 1532, 1534, 1549, 1572, 1632, 1653, 1736, 3012, 3017, 3031, 3034, 3042, 3054, 3057, 3058, 3086, 3105, 3107, 3115, 3136, 3137, 3138, 3158, 3166, 3178, 3187, 3194, 3205, 3263, 3298, 3598, 3828
Zero-point energy: 257.7 kcal/mol
Entropy at 298.15 K (vibrations below 60 cm^-1 counted as 60): 668.4 J/(mol K)
Rotational constants (GHz): 0.297, 0.217, 0.156

**CC(=O)Nc1nc(C(C)C)c[nH]1, C8H13N3O**

Harmonic vibrations (cm^-1): 33, 46, 62, 104, 121, 158, 222, 241, 270, 282, 322, 366, 374, 439, 494, 525, 592, 621, 635, 664, 694, 740, 753, 807, 901, 933, 964, 977, 997, 1024, 1050, 1061, 1101, 1110, 1147, 1188, 1249, 1266, 1270, 1347, 1359, 1389, 1401, 1408, 1418, 1464, 1480, 1496, 1498, 1505, 1508, 1520, 1562, 1607, 1642, 1736, 3024, 3030, 3033, 3061, 3102, 3106, 3115, 3129, 3145, 3154, 3288, 3617, 3653
Zero-point energy: 132.4 kcal/mol
Entropy at 298.15 K (vibrations below 60 cm^-1 counted as 60): 464.0 J/(mol K)
Rotational constants (GHz): 2.938, 0.426, 0.384

**COC(=O)[C@@]1([C@@H](Cl)Sc2nc(O)no2)CC[C@@H]1CN, C10H14ClN3O4S**

Harmonic vibrations (cm^-1): 20, 41, 46, 54, 80, 88, 96, 115, 136, 148, 158, 174, 179, 219, 240, 251, 255, 283, 303, 323, 353, 362, 378, 427, 440, 463, 522, 546, 618, 680, 698, 740, 753, 763, 766, 795, 821, 839, 884, 907, 914, 930, 936, 968, 1010, 1028, 1057, 1059, 1068, 1100, 1116, 1136, 1186, 1186, 1210, 1225, 1226, 1240, 1245, 1251, 1260, 1268, 1280, 1289, 1341, 1348, 1375, 1438, 1472, 1478, 1487, 1496, 1502, 1507, 1524, 1565, 1623, 1661, 1798, 2995, 3046, 3068, 3068, 3088, 3097, 3127, 3138, 3152, 3154, 3184, 3504, 3592, 3811
Zero-point energy: 158.4 kcal/mol
Entropy at 298.15 K (vibrations below 60 cm^-1 counted as 60): 607.4 J/(mol K)
Rotational constants (GHz): 0.451, 0.220, 0.176

**C#CN1C[C@@H]([C@@H](O)[C@@]2(C(=O)O)CS2)[C@](C#C)(OCC)C1, C14H17NO4S**

Harmonic vibrations (cm^-1): 22, 36, 56, 60, 64, 77, 88, 98, 113, 135, 149, 161, 188, 200, 223, 252, 254, 302, 310, 325, 341, 363, 386, 400, 419, 440, 452, 479, 489, 499, 537, 600, 619, 642, 656, 668, 673, 685, 690, 710, 722, 746, 791, 828, 857, 875, 910, 919, 943, 950, 1019, 1054, 1074, 1089, 1102, 1117, 1143, 1150, 1153, 1170, 1181, 1191, 1210, 1214, 1240, 1259, 1265, 1279, 1310, 1314, 1325, 1354, 1369, 1389, 1402, 1406, 1414, 1436, 1466, 1472, 1495, 1510, 1522, 1534, 1534, 1823, 2169, 2190, 3002, 3024, 3039, 3051, 3051, 3052, 3071, 3104, 3107, 3133, 3137, 3141, 3251, 3458, 3474, 3576, 3724
Zero-point energy: 183.2 kcal/mol
Entropy at 298.15 K (vibrations below 60 cm^-1 counted as 60): 632.1 J/(mol K)
Rotational constants (GHz): 0.392, 0.251, 0.196

**C#CN1C[C@@H]([C@@H](O)[C@]2(C(=O)O)CS2)[C@](C#C)(OCC)C1, C14H17NO4S**

Harmonic vibrations (cm^-1): 25, 34, 48, 60, 67, 77, 83, 96, 113, 136, 145, 160, 184, 198, 211, 235, 253, 273, 307, 319, 335, 344, 386, 396, 433, 451, 460, 487, 499, 533, 547, 571, 588, 609, 630, 649, 670, 673, 683, 700, 719, 759, 794, 827, 846, 851, 909, 921, 933, 974, 1015, 1058, 1067, 1078, 1101, 1123, 1130, 1139, 1152, 1156, 1177, 1190, 1194, 1216, 1228, 1270, 1278, 1282, 1312, 1322, 1332, 1337, 1361, 1386, 1405, 1411, 1417, 1437, 1476, 1482, 1495, 1510, 1516, 1527, 1534, 1807, 2165, 2189, 3003, 3020, 3029, 3034, 3051, 3065, 3098, 3108, 3119, 3133, 3136, 3147, 3253, 3457, 3475, 3728, 3773
Zero-point energy: 183.1 kcal/mol
Entropy at 298.15 K (vibrations below 60 cm^-1 counted as 60): 635.4 J/(mol K)
Rotational constants (GHz): 0.404, 0.245, 0.194